**Computed reaction enthalpies from bond strengths (isolated molecules, 298.15 K, bond dissociation enthalpies in kJ/mol, machine-learned potential, ±2 kJ/mol)**

CCC=NC[SiH3] + ammonia, N -> NCC=NC[SiH3] + methane, C; broken C-C in CCC=NC[SiH3] 324.2, N-H in ammonia, N 448.6; formed C-N in NCC=NC[SiH3] 309.2, C-H in methane, C 438.0; ΔH 772.8 - 747.2 = 25.6 kJ/mol

CCCN=CCC(=O)O + hydrogen chloride, Cl -> O=C(O)CC=NCCCl + methane, C; broken C-C in CCCN=CCC(=O)O 380.3, Cl-H in hydrogen chloride, Cl 431.1; formed C-Cl in O=C(O)CC=NCCCl 356.9, C-H in methane, C 438.0; ΔH 811.4 - 794.9 = 16.5 kJ/mol

CCCN=CCCl + hydrogen peroxide, OO -> ON=CCCl + 1-propanol, CCCO; broken N-C in CCCN=CCCl 324.0, O-O in hydrogen peroxide, OO 209.5; formed N-O in ON=CCCl 263.1, C-O in 1-propanol, CCCO 393.4; ΔH 533.5 - 656.5 = -123.0 kJ/mol

CN(C)CN=CCF + methane, C -> CN=CCF + trimethylamine, CN(C)C; broken N-C in CN(C)CN=CCF 293.0, C-H in methane, C 438.0; formed N-C in CN=CCF 316.7, C-H in trimethylamine, CN(C)C 386.8; ΔH 731.0 - 703.5 = 27.5 kJ/mol